Bond lengths and angles, calculated (isolated molecules, atoms numbered as in the SMILES, hydrogens last):

**COC[C@@H]1C(=O)NC(=O)[C@@H]1S(C)(=O)=O**

bond,length (Å)
C1-O2,1.412
O2-C3,1.407
C3-C4,1.513
C4-C5,1.519
C5=O6,1.201
C5-N7,1.390
N7-C8,1.373
C8=O9,1.206
C8-C10,1.528
C10-S11,1.807
S11-C12,1.762
S11=O13,1.431
S11=O14,1.436
C10-C4,1.540

angle,value (degrees)
C1-O2-C3,111.5
O2-C3-C4,106.5
C3-C4-C5,113.9
C3-C4-C10,120.1
C5-C4-C10,103.9
C4-C5-O6,128.0
C4-C5-N7,106.7
O6-C5-N7,125.2
C5-N7-C8,114.6
N7-C8-O9,126.0
N7-C8-C10,107.1
O9-C8-C10,126.9
C8-C10-S11,107.6
C8-C10-C4,103.8

**COC[C@@H]1C(=O)NC(=O)[C@@H]1[N+](=O)[O-]**

bond,length (Å)
C1-O2,1.414
O2-C3,1.407
C3-C4,1.515
C4-C5,1.519
C5=O6,1.201
C5-N7,1.388
N7-C8,1.377
C8=O9,1.199
C8-C10,1.537
C10-N11,1.499
N11=O12,1.225
N11-O13,1.213
C10-C4,1.530

angle,value (degrees)
C1-O2-C3,111.7
O2-C3-C4,106.2
C3-C4-C5,113.3
C3-C4-C10,117.5
C5-C4-C10,104.5
C4-C5-O6,127.5
C4-C5-N7,107.1
O6-C5-N7,125.4
C5-N7-C8,114.7
N7-C8-O9,126.8
N7-C8-C10,106.8
O9-C8-C10,126.4
C8-C10-N11,106.0
C8-C10-C4,104.5